**Deprotonation enthalpies, computed (isolated molecules, 298.15 K, ±1.8 kJ/mol)**

O=C(Cl)C[N+](=O)[O-]

ion formed: atom; deprotonation enthalpy (kJ/mol)
- O=C(Cl)[CH-][N+](=O)[O-]: C; 1337.3

O=C(Cl)C[SiH3]

- O=C(Cl)[CH-][SiH3]: C; 1417.3

O=C(F)CCCO

- O=C(F)[CH-]CCO: C; 1468.6
- O=C(F)CCC[O-]: O; 1531.4

O=C(F)CF

- O=C(F)[CH-]F: C; 1496.5

O=C(O)C(=O)CC1CO1

- O=C([O-])C(=O)CC1CO1: O; 1384.7
- O=C(O)C(=O)[CH-]C1CO1: C; 1388.4

O=C(O)C(=O)CCCO

- O=C([O-])C(=O)CCCO: O; 1364.0
- O=C(O)C(=O)[CH-]CCO: C; 1402.4

O=C(O)C(=O)CCO

- O=C([O-])C(=O)CCO: O; 1362.7
- O=C(O)C(=O)[CH-]CO: C; 1390.1

O=C(O)C(=O)C[SiH3]

- O=C(O)C(=O)[CH-][SiH3]: C; 1387.9
- O=C([O-])C(=O)C[SiH3]: O; 1396.1